Calculated enthalpies of isomers (gas phase, 298.15 K)

**C19H30N4O (±0.3 kcal/mol)**

isomer: relative enthalpy (kcal/mol)
- O=C(Nc1cn[nH]c1)N[C@@]12CCCC[C@@H]1C[C@H]1CCCCCC[C@@H]12: 0.0
- O=C(Nc1cn[nH]c1)N[C@@]12CCCC[C@H]1C[C@@H]1CCCCCC[C@H]12: 1.4
- O=C(Nc1cn[nH]c1)N[C@@]12CCCC[C@@H]1C[C@@H]1CCCCCC[C@@H]12: 4.6
- O=C(Nc1cn[nH]c1)N[C@@]12CCCC[C@H]1C[C@@H]1CCCCCC[C@@H]12: 5.8

**C10H10BNO4 (±0.7 kcal/mol)**

- O=[N+]([O-])c1ccc([C@@H]2C=C(B(O)O)C2)cc1: 0.0
- O=[N+]([O-])c1ccc([C@@H]2[C@H]3[C@H](B(O)O)[C@@H]23)cc1: 15.7